Reaction enthalpies from bond strengths, computed (gas phase, 298.15 K, bond dissociation enthalpies in kJ/mol, from a machine-learned potential, ±1.8 kJ/mol):

CCC(O)Br + Cl → OC(Br)CCl + C; broken C-C in CCC(O)Br 370, Cl-H in Cl 431; formed C-Cl in OC(Br)CCl 341, C-H in C 438; ΔH 801 - 779 = 22 kJ/mol